Conformers, computed (gas phase, atoms numbered as in the SMILES, hydrogens last, ±0.1 kcal/mol)

1-formylnaphthalene, O=Cc1cccc2ccccc12

conformer: shape | relative energy (kcal/mol)
- 1: O1-C2-C3-C4 180° | 0.00
- 2: O1-C2-C3-C4 1° | 1.79

1-(4-pyridyl)naphthalene, c1ccc2c(-c3ccncc3)cccc2c1

- 1: C4-C5-C6-C7 125° | 0.00
- 2: C4-C5-C6-C7 90° | 0.66

C#C[C@@H](C=O)NC(=O)c1ccccc1

- 1: C2-C3-C4-O5 126°; C2-C3-N6-C7 89°; C3-N6-C7-O8 -6°; N6-C7-C9-C10 -162° | 0.00
- 2: C2-C3-C4-O5 123°; C2-C3-N6-C7 83°; C3-N6-C7-O8 -4°; N6-C7-C9-C10 -19° | 0.30
- 3: C2-C3-C4-O5 120°; C2-C3-N6-C7 158°; C3-N6-C7-O8 -11°; N6-C7-C9-C10 19° | 0.53
- 4: C2-C3-C4-O5 -81°; C2-C3-N6-C7 178°; C3-N6-C7-O8 6°; N6-C7-C9-C10 159° | 1.51
- 5: C2-C3-C4-O5 -178°; C2-C3-N6-C7 -77°; C3-N6-C7-O8 4°; N6-C7-C9-C10 159° | 2.88

C#C[C@@H](CC)NC(=O)c1ccccc1

- 1: C2-C3-C4-C5 -64°; C2-C3-N6-C7 159°; C3-N6-C7-O8 -3°; N6-C7-C9-C10 25° | 0.00
- 2: C2-C3-C4-C5 61°; C2-C3-N6-C7 154°; C3-N6-C7-O8 2°; N6-C7-C9-C10 159° | 0.16
- 3: C2-C3-C4-C5 62°; C2-C3-N6-C7 158°; C3-N6-C7-O8 -1°; N6-C7-C9-C10 24° | 0.19

C#C[C@@H](CN)NC(=O)c1ccccc1

- 1: C2-C3-C4-N5 65°; C3-C4-N5-H19 169°; C2-C3-N6-C7 120°; C3-N6-C7-O8 -6°; N6-C7-C9-C10 -158° | 0.00
- 2: C2-C3-C4-N5 60°; C3-C4-N5-H19 -57°; C2-C3-N6-C7 154°; C3-N6-C7-O8 5°; N6-C7-C9-C10 -21° | 0.69
- 3: C2-C3-C4-N5 179°; C3-C4-N5-H19 -62°; C2-C3-N6-C7 135°; C3-N6-C7-O8 5°; N6-C7-C9-C10 159° | 0.88
- 4: C2-C3-C4-N5 -61°; C3-C4-N5-H19 -63°; C2-C3-N6-C7 153°; C3-N6-C7-O8 3°; N6-C7-C9-C10 -22° | 0.88
- 5: C2-C3-C4-N5 173°; C3-C4-N5-H19 54°; C2-C3-N6-C7 147°; C3-N6-C7-O8 -8°; N6-C7-C9-C10 25° | 2.02

C#C[C@@H](F)NC(=O)c1ccccc1

- 1: C2-C3-N5-C6 155°; C3-N5-C6-O7 -7°; N5-C6-C8-C9 22° | 0.00
- 2: C2-C3-N5-C6 146°; C3-N5-C6-O7 -5°; N5-C6-C8-C9 -26° | 0.13
- 3: C2-C3-N5-C6 136°; C3-N5-C6-O7 -163°; N5-C6-C8-C9 43° | 2.74
- 4: C2-C3-N5-C6 166°; C3-N5-C6-O7 147°; N5-C6-C8-C9 -43° | 3.52